Conformers of C/N=C(\Br)CS(C)(=O)=O (computed, isolated molecules, atoms numbered as in the SMILES, hydrogens last, ±0.4 kJ/mol)

conformer	shape	relative energy (kJ/mol)
1	N2-C3-C5-S6 -84°; C3-C5-S6-C7 71°	0.00
2	N2-C3-C5-S6 92°; C3-C5-S6-C7 75°	2.95
3	N2-C3-C5-S6 -97°; C3-C5-S6-C7 -80°	3.74
4	N2-C3-C5-S6 -104°; C3-C5-S6-C7 163°	11.18